Enthalpies of isomers (calculated, isolated molecules, 298.15 K)

C9H6ClN3S (±0.6 kcal/mol)

isomer: relative enthalpy (kcal/mol)
Clc1nccnc1/N=C/c1ccsc1: 0.0
Clc1cscc1/N=N/c1cccnc1: 22.5
NNC#Cc1ccc2csnc2c1Cl: 50.1

C17H25ClN4OSi (±1 kcal/mol)

C=C[C@@H]1CC[C@@H]([Si](C)(C)C)[C@H](CCl)[C@H]1COc1nnncc1C#N: 0.0
C#CN1C[C@@H](Oc2cnncn2)C[C@](Cl)(C(=C)[Si](C)(CC)CC)C1: 30.0

C8H14O3 (±0.2 kcal/mol)

CCCC(=O)C[C@@H](O)[C@@H]1CO1: 0.0
CCCC(=O)C[C@@H](O)[C@H]1CO1: 0.7

C3H5NO2S (±0.17 kcal/mol)

O=C1N[C@@H](S)[C@H]1O: 0.0
O=C1N[C@@H](S)[C@@H]1O: 0.5

C15H21N3O5S (±1 kcal/mol)

NC[C@@]1(C(=O)OC(N)=O)C[C@@H](CS(=O)(=O)c2ccccc2)CCN1: 0.0
CO[C@@H](OC1CC1)[C@H]1Cc2ncc(C(N)=O)cc2[C@H](S(N)(=O)=O)C1: 33.3
O=S(=O)(/C=C/[C@@]1(NO)CC[C@H]2CCCC[C@]2(O)O1)c1cccnn1: 92.3

C11H21NO4 (±0.7 kcal/mol)

CCCC[C@@]1(O)CC[C@H](C=O)N1[C@H](O)OC: 0.0
CO[C@@H]1CCC[C@@H](N(C)C)C[C@@H](C(=O)O)O1: 5.7
CCO[C@@H]1COCO[C@@H]2C[C@H](NO)C[C@H]2C1: 48.9

C4H4FNO2S (±0.4 kcal/mol)

O=C1NC(=O)[C@@H](S)[C@@H]1F: 0.0
COc1nc(F)sc1O: 38.7

C8H18O2Si (±0.5 kcal/mol)

CC(C)OC(=O)C[Si](C)(C)C: 0.0
CC(=O)O[C@@H](C)C[Si](C)(C)C: 3.0
COCCC(=O)C[Si](C)(C)C: 26.9
CC(C)C[C@@H](C)OC(=O)C[SiH3]: 30.9